Computed conformers (isolated molecules, atoms numbered as in the SMILES, hydrogens last, machine-learned potential, ±0.4 kJ/mol)

**C=C[C@H]1CC[C@@H](N(C(F)F)S(=O)(=O)c2cnc(C)nn2)CC1**

conformer: shape, relative energy (kJ/mol)
1: C1-C2-C3-C4 117°; C5-C6-N7-C8 -119°; C6-N7-C8-F9 -62°; C6-N7-S11-O12 28°; N7-S11-C14-C15 126°; C2 on C3 axial; N7 on C6 equatorial, 0.0
2: C1-C2-C3-C4 13°; C5-C6-N7-C8 -113°; C6-N7-C8-F9 -64°; C6-N7-S11-O12 31°; N7-S11-C14-C15 125°; C2 on C3 axial; N7 on C6 equatorial, 1.1
3: C1-C2-C3-C4 9°; C5-C6-N7-C8 -119°; C6-N7-C8-F9 -53°; C6-N7-S11-O12 31°; N7-S11-C14-C15 -83°; C2 on C3 axial; N7 on C6 equatorial, 9.9
4: C1-C2-C3-C4 121°; C5-C6-N7-C8 69°; C6-N7-C8-F9 122°; C6-N7-S11-O12 26°; N7-S11-C14-C15 -120°; C2 on C3 axial; N7 on C6 equatorial, 14.8
5: C1-C2-C3-C4 123°; C5-C6-N7-C8 76°; C6-N7-C8-F9 -128°; C6-N7-S11-O12 34°; N7-S11-C14-C15 -119°, 36.0

**C=C[C@H]1CC[C@H](N(C(F)F)S(=O)(=O)c2cnc(C)nn2)CC1**

1: C1-C2-C3-C4 -3°; C5-C6-N7-C8 -88°; C6-N7-C8-F9 -73°; C6-N7-S11-O12 -33°; N7-S11-C14-C15 125°; C2 on C3 equatorial; N7 on C6 equatorial, 0.0
2: C1-C2-C3-C4 -121°; C5-C6-N7-C8 -87°; C6-N7-C8-F9 -73°; C6-N7-S11-O12 -168°; N7-S11-C14-C15 122°; C2 on C3 equatorial; N7 on C6 equatorial, 0.1
3: C1-C2-C3-C4 118°; C5-C6-N7-C8 -43°; C6-N7-C8-F9 75°; C6-N7-S11-O12 -162°; N7-S11-C14-C15 -131°; C2 on C3 equatorial; N7 on C6 equatorial, 0.9
4: C1-C2-C3-C4 -123°; C5-C6-N7-C8 -87°; C6-N7-C8-F9 -66°; C6-N7-S11-O12 -169°; N7-S11-C14-C15 -129°; C2 on C3 equatorial; N7 on C6 equatorial, 4.2
5: C1-C2-C3-C4 -122°; C5-C6-N7-C8 64°; C6-N7-C8-F9 35°; C6-N7-S11-O12 -177°; N7-S11-C14-C15 102°; C2 on C3 equatorial; N7 on C6 equatorial, 14.8